# Calculated bond lengths and angles of C[Si](C)(C)/C(=C/C#N)C1CC1 (isolated molecules, atoms numbered as in the SMILES, hydrogens last)

| bond | length (Å) |
| --- | --- |
| C1-Si2 | 1.867 |
| Si2-C3 | 1.865 |
| Si2-C4 | 1.867 |
| Si2-C5 | 1.885 |
| C5=C6 | 1.350 |
| C6-C7 | 1.432 |
| C7#N8 | 1.160 |
| C5-C9 | 1.482 |
| C9-C10 | 1.516 |
| C10-C11 | 1.491 |
| C11-C9 | 1.516 |

| angle | value (degrees) |
| --- | --- |
| C1-Si2-C3 | 110.2 |
| C1-Si2-C4 | 110.1 |
| C1-Si2-C5 | 108.0 |
| C3-Si2-C4 | 110.3 |
| C3-Si2-C5 | 110.2 |
| C4-Si2-C5 | 108.0 |
| Si2-C5-C6 | 118.3 |
| Si2-C5-C9 | 115.5 |
| C6-C5-C9 | 126.2 |
| C5-C6-C7 | 126.3 |
| C6-C7-N8 | 177.6 |
| C5-C9-C10 | 123.1 |
| C5-C9-C11 | 123.1 |
| C10-C9-C11 | 58.9 |